**Calculated enthalpies of isomers (gas phase, 298.15 K, from a machine-learned potential, ±0.01 eV)**

C6H9N

| isomer | ΔH relative to the lowest isomer listed (eV) |
| --- | --- |
| C=C/C=C/C=C/N | 0.000 |
| C=C/C=C/C=C\N | 0.012 |
| C=C/C=C\C=C\N | 0.050 |
| C=C/C=C\C=C/N | 0.070 |

C9H9NO3S

| isomer | ΔH relative to the lowest isomer listed (eV) |
| --- | --- |
| C=C[C@H](S/C=C\[N+](=O)[O-])c1ccco1 | 0.000 |
| C=C[C@H](S/C=C/[N+](=O)[O-])c1ccco1 | 0.020 |

C14H28BClNO3PS

| isomer | ΔH relative to the lowest isomer listed (eV) |
| --- | --- |
| CCOC[P@](C)[C@H]1NC[C@H]2CCCC[C@@H](Cl)C[C@]2(B(O)O)S1 | 0.000 |
| CCOC[P@](C)[C@H]1NC[C@H]2CCCC[C@H](Cl)C[C@@]2(B(O)O)S1 | 0.038 |
| CCOC[P@](C)[C@H]1NC[C@@H]2CCCC[C@@H](Cl)C[C@@]2(B(O)O)S1 | 0.093 |
| CCOC[P@](C)[C@@H]1NC[C@H]2CCCC[C@H](Cl)C[C@]2(B(O)O)S1 | 0.111 |